## Heats of reaction (computed, gas phase, 298.15 K, ±0.03 eV)

| reaction | ΔH (eV) | Gibbs energy of reaction (eV) |
| --- | --- | --- |
| Clc1nc(C2CC2)c[nH]1 + ClCl -> Clc1nc(C2(Cl)CC2)c[nH]1 + Cl | -1.382 | -1.341 |
| Clc1nc(C2CC2)c[nH]1 + [H][H] -> CCCc1c[nH]c(Cl)n1 | -1.634 | -1.308 |
| Clc1nc(C2CC2)c[nH]1 + [H][H] -> CC(C)c1c[nH]c(Cl)n1 | -1.696 | -1.353 |
| Clc1nc(C2CC2)c[nH]1 + O[N+](=O)[O-] -> O=[N+]([O-])c1[nH]c(Cl)nc1C1CC1 + O | -1.368 | -1.297 |
| Clc1nc(C2CC2)c[nH]1 + ClCl -> Clc1nc(C2CC2)c(Cl)[nH]1 + Cl | -1.239 | -1.222 |
| Clc1nc(C2CC2)c[nH]1 + ClCl -> Clc1nc(C2CC2Cl)c[nH]1 + Cl | -1.349 | -1.325 |